# Geometry, computed (gas phase, Å, at the energy minimum)

30
C10H17NO2
H -1.79 2.53 -1.12
C -0.47 -1.30 1.27
C -0.01 0.14 1.01
O -1.15 0.96 0.88
H 0.56 0.48 1.88
H 2.30 -1.62 -0.61
H -2.63 -1.17 0.85
C 0.94 0.07 -0.23
C -0.86 2.35 0.77
H 1.26 2.61 -1.12
H 1.51 -1.94 1.66
H 1.02 0.38 -2.32
C 1.24 -1.43 -0.41
H 0.10 2.56 1.27
H -0.08 -3.76 0.06
C -0.83 2.81 -0.67
O -1.72 -2.29 -0.55
H 1.39 -4.05 0.71
H 0.66 -1.82 -1.24
C 0.31 2.22 -1.49
H -0.77 3.90 -0.69
H -1.64 2.87 1.32
N 0.52 -3.54 0.84
C 0.37 0.70 -1.50
H -0.74 -1.44 2.32
H 0.22 2.58 -2.52
C -1.70 -1.61 0.46
H 1.85 0.61 0.02
H -0.62 0.28 -1.71
C 0.77 -2.11 0.88
SMILES: N[C@H]1C[C@H]2CCCCO[C@H]2[C@H]1C=O

30
C10H17NO2
C 1.10 1.71 -1.12
H -0.98 2.41 -1.25
H -2.76 0.38 -0.51
H -0.98 1.34 0.88
H -0.61 0.90 -2.09
C -0.11 -2.03 1.59
H 1.31 2.44 -0.32
H 3.32 -0.65 0.28
C -0.74 0.66 0.06
O 3.78 1.24 -0.25
H 2.67 2.29 -2.26
H 0.05 -1.37 2.45
H 1.49 -0.36 -1.48
H 1.26 2.94 -2.73
H 0.40 -2.97 1.80
C -0.40 1.48 -1.19
C 1.59 0.35 -0.65
C -2.40 -1.01 1.09
H -1.72 -0.96 -0.96
H -3.44 -1.30 0.97
N 1.69 2.09 -2.39
H 0.92 0.27 1.41
H -1.69 -2.96 0.53
C 3.00 0.31 -0.17
O 0.54 -1.48 0.45
H -2.35 -0.34 1.96
C 0.59 -0.07 0.43
H -1.98 -2.78 2.25
C -1.94 -0.25 -0.15
C -1.59 -2.27 1.37
SMILES: N[C@H]1C[C@H]2CCCCO[C@H]2[C@@H]1C=O

30
C10H17NO2
C 0.24 -2.08 1.45
C 0.47 0.43 -0.05
H 1.63 -1.74 3.05
H -1.68 -0.32 -3.00
H 2.25 2.09 -1.37
H -1.19 -2.02 -0.15
C 0.14 1.59 -0.99
C 1.00 -1.14 2.39
N -0.83 0.07 -2.63
H -0.30 0.45 -3.40
H -1.66 1.98 -2.14
H -0.06 2.46 -0.35
H 2.59 -0.76 1.00
C -1.95 0.55 -0.51
H -0.06 -2.97 2.01
C -0.91 0.01 0.50
H -1.02 0.55 1.44
H 0.93 -0.38 -0.61
O 1.19 2.14 -3.08
H 0.93 -2.42 0.68
C 1.28 1.97 -1.89
C 1.96 -0.18 1.68
O 1.35 0.88 0.96
H -2.62 -0.24 -0.87
H -1.89 -1.66 1.42
H 2.60 0.31 2.41
C -1.01 -1.49 0.78
C -1.15 1.14 -1.68
H -2.56 1.32 -0.06
H 0.32 -0.57 3.03
SMILES: N[C@H]1C[C@H]2CCCCO[C@@H]2[C@H]1C=O

30
C10H17NO2
H 1.04 1.74 -1.95
H 0.34 -2.65 2.05
H -0.14 2.98 -2.36
C 0.07 2.70 -0.24
H 2.07 -0.62 1.90
C -0.72 -0.14 0.04
C 0.48 -1.96 1.21
C -1.49 -2.55 -0.36
H -1.60 -1.52 1.43
O -1.15 -3.71 -0.46
H -0.97 2.85 0.06
C 0.06 2.15 -1.67
H 0.48 -0.28 2.57
N 1.37 -2.49 0.19
O -0.83 -0.17 -1.37
H 1.84 2.08 0.83
H 1.00 -3.36 -0.17
C 0.67 0.33 0.50
C 0.78 1.82 0.79
H -1.99 1.52 -1.61
H 0.37 2.03 1.78
H 1.34 0.06 -0.32
C -1.03 1.11 -1.95
H -2.33 -2.16 -0.95
H 0.52 3.69 -0.24
H 2.28 -2.69 0.59
H -1.51 0.51 0.44
H -1.10 0.93 -3.02
C -0.87 -1.57 0.60
C 1.01 -0.60 1.67
SMILES: N[C@H]1C[C@@H]2CCCCO[C@H]2[C@H]1C=O